**Enthalpies of isomers, computed (isolated molecules, 298.15 K)**

**C6H3F4N3O2 (±3 kJ/mol)**

| isomer | enthalpy above the lowest of these (kJ/mol) |
| --- | --- |
| O=C(O/C=C/C(F)(F)F)n1ncc(F)n1 | 31 |
| CC(=O)c1nnc(F)c(OC(F)(F)F)n1 | 0 |

**C15H23N3O (±1.2 kJ/mol)**

| isomer | enthalpy above the lowest of these (kJ/mol) |
| --- | --- |
| CC[C@H](C(C)=O)[C@H](c1ccncn1)[C@@H]1CCCNC1 | 5 |
| CC[C@H](C(C)=O)[C@H](c1ccncn1)[C@H]1CCCNC1 | 4 |
| CC[C@H](C(C)=O)[C@@H](c1ccncn1)[C@H]1CCCNC1 | 0 |
| CC[C@H](C(C)=O)[C@@H](c1ccncn1)[C@@H]1CCCNC1 | 0 |

**C5H13NO2Si (±1.7 kJ/mol)**

| isomer | enthalpy above the lowest of these (kJ/mol) |
| --- | --- |
| CC(C)(C)[SiH2]C[N+](=O)[O-] | 266 |
| COC[SiH2]CNC(C)=O | 58 |
| CC(=O)NC[SiH2]CCO | 0 |

**C13H15NO3 (±1.1 kJ/mol)**

| isomer | enthalpy above the lowest of these (kJ/mol) |
| --- | --- |
| C=C(CO/C=C\C(=O)OC)c1ccc(N)cc1 | 18 |
| C=C(CO/C=C/C(=O)OC)c1ccc(N)cc1 | 0 |

**C15H16O (±1.1 kJ/mol)**

| isomer | enthalpy above the lowest of these (kJ/mol) |
| --- | --- |
| C=CO[C@H](C#CC)/C=C\Cc1ccccc1 | 4 |
| C=CO[C@H](C#CC)/C=C/Cc1ccccc1 | 0 |

**C10H19NOS (±1 kJ/mol)**

| isomer | enthalpy above the lowest of these (kJ/mol) |
| --- | --- |
| C[C@H]1C[C@H](NO)[C@H]2CCCC[C@@H]2S1 | 4 |
| C[C@H]1C[C@H](NO)[C@H]2CCCC[C@H]2S1 | 2 |
| C[C@H]1C[C@@H](NO)[C@H]2CCCC[C@H]2S1 | 2 |
| C[C@H]1C[C@H](NO)[C@@H]2CCCC[C@H]2S1 | 0 |

**C12H25NOSi (±1 kJ/mol)**

| isomer | enthalpy above the lowest of these (kJ/mol) |
| --- | --- |
| C[Si](C)(C)[C@H]1CCCCN[C@H]2COC[C@@H]12 | 12 |
| C[Si](C)(C)[C@H]1CCCCN[C@@H]2COC[C@H]21 | 9 |
| C[Si](C)(C)[C@H]1CCCCN[C@H]2COC[C@H]12 | 4 |
| C[Si](C)(C)[C@H]1CCCCN[C@@H]2COC[C@@H]21 | 0 |

**C14H15NOS (±3 kJ/mol)**

| isomer | enthalpy above the lowest of these (kJ/mol) |
| --- | --- |
| C#C[C@H]1CCSC[C@@H]1C(=O)Nc1ccccc1 | 148 |
| CC(=O)N[C@H](c1cccs1)c1ccccc1C | 0 |